Computed reaction energies (gas phase, 298.15 K, from a machine-learned potential, ±0.7 kcal/mol)

reaction	type	ΔH (kcal/mol)
CN(C)C(=O)Cc1ccccc1 + chlorine, ClCl -> CN(C)C(=O)C(Cl)c1ccccc1 + hydrogen chloride, Cl	chlorination of a saturated carbon	-25.9
CN(C)C(=O)Cc1ccccc1 + chlorine, ClCl -> CN(C)C(=O)Cc1ccccc1Cl + hydrogen chloride, Cl	chlorination of the aromatic ring	-30.0
CC(C)(C)C1CCCC(c2ccccc2)O1 + chlorine, ClCl -> CC(C)(C)C1CCCC(c2cccc(Cl)c2)O1 + hydrogen chloride, Cl	chlorination of the aromatic ring	-29.9
CC(C)(C)C1CCCC(c2ccccc2)O1 + nitric acid, O[N+](=O)[O-] -> CC(C)(C)C1CCCC(c2ccc([N+](=O)[O-])cc2)O1 + water, O	nitration of the aromatic ring with nitric acid	-31.2
CC(=O)NC(N)C(=O)OCCO -> CC(=O)NC(N)C(=O)OCC=O + hydrogen, [H][H]	loss of hydrogen from the alcohol	22.0
CC(=O)NC(N)C(=O)OCCO + water, O -> CC(=O)NC(N)C(=O)O + ethylene glycol, OCCO	hydrolysis of the C(=O)-O bond	2.7
CCc1cccnc1C(C)=O + hydrogen, [H][H] -> CCc1cccnc1C(C)O	hydrogenation of the C=O bond	-15.5
CCc1cccnc1C(C)=O + nitric acid, O[N+](=O)[O-] -> CCc1c([N+](=O)[O-])ccnc1C(C)=O + water, O	nitration of the aromatic ring with nitric acid	-24.4
Nc1nc2ccc(Cl)cc2[nH]1 + chlorine, ClCl -> Nc1nc2c(Cl)cc(Cl)cc2[nH]1 + hydrogen chloride, Cl	chlorination of the aromatic ring	-27.9
Nc1nc2ccc(Cl)cc2[nH]1 + nitric acid, O[N+](=O)[O-] -> Nc1nc2c([N+](=O)[O-])cc(Cl)cc2[nH]1 + water, O	nitration of the aromatic ring with nitric acid	-25.5
CC(=O)C1CCCC(O)C1 + water, O -> CC(O)(O)C1CCCC(O)C1	hydration of the carbonyl group	-5.1
CC(=O)C1CCCC(O)C1 + chlorine, ClCl -> CC(=O)C1(Cl)CCCC(O)C1 + hydrogen chloride, Cl	chlorination of a saturated carbon	-30.9
O=Cc1ccc(F)cn1 + nitric acid, O[N+](=O)[O-] -> O=Cc1ncc(F)cc1[N+](=O)[O-] + water, O	nitration of the aromatic ring with nitric acid	-18.7
O=Cc1ccc(F)cn1 + methanol, CO -> COC(O)c1ccc(F)cn1	addition of methanol to the carbonyl group	-10.6
C=CC(OC=CN)N(C)C + hydrogen chloride, Cl -> C=CC(OC(Cl)CN)N(C)C	addition of hydrogen chloride to the C=C bond	-14.1
C=CC(OC=CN)N(C)C + water, O -> C=CC(OCC(N)O)N(C)C	addition of water to the C=C bond	-12.1